Computed bond dissociation enthalpy by substituent (gas phase, 298.15 K, ±2 kJ/mol):

substituent,molecule,product,bond dissociation enthalpy (kJ/mol)
tert-butyl,CC(C)N1CC(C(C)(C)C)CC1=O,CC(C)N1[CH]C(C(C)(C)C)CC1=O + [H],381.6
trifluoromethyl,CC(C)N1CC(C(F)(F)F)CC1=O,CC(C)N1[CH]C(C(F)(F)F)CC1=O + [H],384.0
carbamoyl,CC(C)N1CC(C(N)=O)CC1=O,CC(C)N1[CH]C(C(N)=O)CC1=O + [H],385.2
ethyl,CCC1CC(=O)N(C(C)C)C1,CCC1[CH]N(C(C)C)C(=O)C1 + [H],386.0
hydroxymethyl,CC(C)N1CC(CO)CC1=O,CC(C)N1[CH]C(CO)CC1=O + [H],387.1

substituent,molecule,product,bond dissociation enthalpy (kJ/mol)
cyano,CC(=O)NCNC(=O)c1cccc(C#N)c1,CC(=O)NC[N]C(=O)c1cccc(C#N)c1 + [H],457.0
tert-butyl,CC(=O)NCNC(=O)c1cccc(C(C)(C)C)c1,CC(=O)NC[N]C(=O)c1cccc(C(C)(C)C)c1 + [H],457.1
amino,CC(=O)NCNC(=O)c1cccc(N)c1,CC(=O)NC[N]C(=O)c1cccc(N)c1 + [H],458.5
acetoxy,CC(=O)NCNC(=O)c1cccc(OC(C)=O)c1,CC(=O)NC[N]C(=O)c1cccc(OC(C)=O)c1 + [H],459.0
acetamido,CC(=O)NCNC(=O)c1cccc(NC(C)=O)c1,CC(=O)NC[N]C(=O)c1cccc(NC(C)=O)c1 + [H],460.3

substituent,molecule,product,bond dissociation enthalpy (kJ/mol)
4-methylphenyl,Cc1ccc(COCOCS(C)=O)cc1,Cc1ccc(COCO[CH]S(C)=O)cc1 + [H],391.6
acetoxy,CC(=O)OCOCOCS(C)=O,CC(=O)OCOCO[CH]S(C)=O + [H],393.7
2-thienyl,CS(=O)COCOCc1cccs1,CS(=O)[CH]OCOCc1cccs1 + [H],395.7
H,COCOCS(C)=O,COCO[CH]S(C)=O + [H],405.1
dimethylamino,CN(C)COCOCS(C)=O,CN(C)COCO[CH]S(C)=O + [H],411.7